Computed conformers (isolated molecules, atoms numbered as in the SMILES, hydrogens last, machine-learned potential, ±0.1 kcal/mol)

OCCBCOC(F)(F)F:

{"conformer": "1", "shape": "H11-O1-C2-C3 179°; O1-C2-C3-B4 -59°; C2-C3-B4-C5 152°; C3-B4-C5-O6 -1°; B4-C5-O6-C7 177°", "energy_above_the_lowest_kcal_per_mol": 0.00}
{"conformer": "2", "shape": "H11-O1-C2-C3 176°; O1-C2-C3-B4 -52°; C2-C3-B4-C5 124°; C3-B4-C5-O6 175°; B4-C5-O6-C7 178°", "energy_above_the_lowest_kcal_per_mol": 0.57}
{"conformer": "3", "shape": "H11-O1-C2-C3 175°; O1-C2-C3-B4 58°; C2-C3-B4-C5 5°; C3-B4-C5-O6 172°; B4-C5-O6-C7 180°", "energy_above_the_lowest_kcal_per_mol": 0.76}
{"conformer": "4", "shape": "H11-O1-C2-C3 -59°; O1-C2-C3-B4 -176°; C2-C3-B4-C5 179°; C3-B4-C5-O6 0°; B4-C5-O6-C7 180°", "energy_above_the_lowest_kcal_per_mol": 0.78}
{"conformer": "5", "shape": "H11-O1-C2-C3 -68°; O1-C2-C3-B4 59°; C2-C3-B4-C5 -179°; C3-B4-C5-O6 0°; B4-C5-O6-C7 -179°", "energy_above_the_lowest_kcal_per_mol": 0.80}

OCCBCl:

{"conformer": "1", "shape": "H6-O1-C2-C3 -73°; O1-C2-C3-B4 66°; C2-C3-B4-Cl5 5°", "energy_above_the_lowest_kcal_per_mol": 0.00}
{"conformer": "2", "shape": "H6-O1-C2-C3 -178°; O1-C2-C3-B4 59°; C2-C3-B4-Cl5 -148°", "energy_above_the_lowest_kcal_per_mol": 0.52}
{"conformer": "3", "shape": "H6-O1-C2-C3 172°; O1-C2-C3-B4 -66°; C2-C3-B4-Cl5 -27°", "energy_above_the_lowest_kcal_per_mol": 0.68}
{"conformer": "4", "shape": "H6-O1-C2-C3 63°; O1-C2-C3-B4 176°; C2-C3-B4-Cl5 1°", "energy_above_the_lowest_kcal_per_mol": 0.90}

OCCCBC(F)F:

{"conformer": "1", "shape": "H9-O1-C2-C3 176°; O1-C2-C3-C4 -63°; C2-C3-C4-B5 169°; C3-C4-B5-C6 164°; C4-B5-C6-F7 -118°", "energy_above_the_lowest_kcal_per_mol": 0.00}
{"conformer": "2", "shape": "H9-O1-C2-C3 -177°; O1-C2-C3-C4 62°; C2-C3-C4-B5 67°; C3-C4-B5-C6 -180°; C4-B5-C6-F7 6°", "energy_above_the_lowest_kcal_per_mol": 0.45}
{"conformer": "3", "shape": "H9-O1-C2-C3 64°; O1-C2-C3-C4 178°; C2-C3-C4-B5 180°; C3-C4-B5-C6 179°; C4-B5-C6-F7 4°", "energy_above_the_lowest_kcal_per_mol": 0.87}
{"conformer": "4", "shape": "H9-O1-C2-C3 179°; O1-C2-C3-C4 -62°; C2-C3-C4-B5 178°; C3-C4-B5-C6 85°; C4-B5-C6-F7 -5°", "energy_above_the_lowest_kcal_per_mol": 1.05}

OCCCBCF:

{"conformer": "1", "shape": "H8-O1-C2-C3 -179°; O1-C2-C3-C4 -61°; C2-C3-C4-B5 -66°; C3-C4-B5-C6 179°; C4-B5-C6-F7 0°", "energy_above_the_lowest_kcal_per_mol": 0.00}
{"conformer": "2", "shape": "H8-O1-C2-C3 179°; O1-C2-C3-C4 180°; C2-C3-C4-B5 179°; C3-C4-B5-C6 178°; C4-B5-C6-F7 0°", "energy_above_the_lowest_kcal_per_mol": 0.08}
{"conformer": "3", "shape": "H8-O1-C2-C3 179°; O1-C2-C3-C4 -179°; C2-C3-C4-B5 68°; C3-C4-B5-C6 -164°; C4-B5-C6-F7 1°", "energy_above_the_lowest_kcal_per_mol": 0.15}
{"conformer": "4", "shape": "H8-O1-C2-C3 -62°; O1-C2-C3-C4 -178°; C2-C3-C4-B5 179°; C3-C4-B5-C6 178°; C4-B5-C6-F7 -1°", "energy_above_the_lowest_kcal_per_mol": 0.19}

SBCCCl:

{"conformer": "1", "shape": "H6-S1-B2-C3 180°; S1-B2-C3-C4 -1°; B2-C3-C4-Cl5 180°", "energy_above_the_lowest_kcal_per_mol": 0.00}
{"conformer": "2", "shape": "H6-S1-B2-C3 6°; S1-B2-C3-C4 0°; B2-C3-C4-Cl5 -70°", "energy_above_the_lowest_kcal_per_mol": 0.15}
{"conformer": "3", "shape": "H6-S1-B2-C3 3°; S1-B2-C3-C4 -148°; B2-C3-C4-Cl5 62°", "energy_above_the_lowest_kcal_per_mol": 0.42}
{"conformer": "4", "shape": "H6-S1-B2-C3 175°; S1-B2-C3-C4 3°; B2-C3-C4-Cl5 69°", "energy_above_the_lowest_kcal_per_mol": 0.77}
{"conformer": "5", "shape": "H6-S1-B2-C3 177°; S1-B2-C3-C4 143°; B2-C3-C4-Cl5 175°", "energy_above_the_lowest_kcal_per_mol": 0.78}

SCBc1ccco1:

{"conformer": "1", "shape": "H9-S1-C2-B3 -79°; S1-C2-B3-C4 92°; C2-B3-C4-C5 178°", "energy_above_the_lowest_kcal_per_mol": 0.00}
{"conformer": "2", "shape": "H9-S1-C2-B3 -78°; S1-C2-B3-C4 -94°; C2-B3-C4-C5 179°", "energy_above_the_lowest_kcal_per_mol": 0.57}
{"conformer": "3", "shape": "H9-S1-C2-B3 -71°; S1-C2-B3-C4 94°; C2-B3-C4-C5 10°", "energy_above_the_lowest_kcal_per_mol": 1.41}
{"conformer": "4", "shape": "H9-S1-C2-B3 78°; S1-C2-B3-C4 97°; C2-B3-C4-C5 10°", "energy_above_the_lowest_kcal_per_mol": 1.83}
{"conformer": "5", "shape": "H9-S1-C2-B3 -180°; S1-C2-B3-C4 -179°; C2-B3-C4-C5 -180°", "energy_above_the_lowest_kcal_per_mol": 3.30}